**Computed conformers of C[C@]12CCC[C@H](SCO)[C@H]1NCC2 (isolated molecules, atoms numbered as in the SMILES, hydrogens last, ±0.1 kcal/mol)**

conformer	shape	energy above the lowest (kcal/mol)
1	C5-C6-S7-C8 169°; C6-S7-C8-O9 81°; S7-C8-O9-H26 -66°; hydrogen bond O9-H···N11 1.86 Å	0.00
2	C5-C6-S7-C8 80°; C6-S7-C8-O9 66°; S7-C8-O9-H26 56°; C1 on C2 equatorial; C13 on C2 axial; S7 on C6 equatorial; N11 on C10 equatorial	1.13
3	C5-C6-S7-C8 85°; C6-S7-C8-O9 -70°; S7-C8-O9-H26 -54°; C1 on C2 equatorial; C13 on C2 axial; S7 on C6 equatorial; N11 on C10 equatorial	1.67
4	C5-C6-S7-C8 -83°; C6-S7-C8-O9 -87°; S7-C8-O9-H26 45°; hydrogen bond O9-H···N11 1.94 Å	1.88